## Bond lengths and angles of C/C(C=O)=C\P(C)C (computed, gas phase, atoms numbered as in the SMILES, hydrogens last)

bond: length (Å)
- C1-C2: 1.495
- C2-C3: 1.475
- C3=O4: 1.211
- C2=C5: 1.346
- C5-P6: 1.813
- P6-C7: 1.840
- P6-C8: 1.835

angle: value (degrees)
- C1-C2-C3: 117.5
- C1-C2-C5: 125.3
- C3-C2-C5: 117.2
- C2-C3-O4: 124.0
- C2-C5-P6: 125.3
- C5-P6-C7: 100.1
- C5-P6-C8: 98.9
- C7-P6-C8: 99.5